## Calculated reaction energies (isolated molecules, 298.15 K, from a machine-learned potential, ±0.8 kcal/mol)

reaction: reaction enthalpy (kcal/mol) | Gibbs energy of reaction (kcal/mol)
CN1CC(F)(Cl)CC1=O + Cl -> CN1CC(F)CC1=O + ClCl: 30.1 | 29.4
CN1C(=O)CC(F)C1Cl + Cl -> CN1CC(F)CC1=O + ClCl: 32.5 | 31.9
CN(CF)C(=O)Cc1ccc(CCl)cc1 + Cl -> Cc1ccc(CC(=O)N(C)CF)cc1 + ClCl: 27.2 | 26.0
Cc1ccc(CC(=O)N(C)CF)c(Cl)c1 + Cl -> Cc1ccc(CC(=O)N(C)CF)cc1 + ClCl: 29.4 | 28.0
Fc1ccc2c(Cl)ccc(Cl)c2c1 + Cl -> Fc1ccc2cccc(Cl)c2c1 + ClCl: 28.5 | 28.0
Fc1ccc2cc(Cl)cc(Cl)c2c1 + Cl -> Fc1ccc2cccc(Cl)c2c1 + ClCl: 28.5 | 28.1